Distorted molecules, computed positions (Å) and forces (eV/Å, ±0.009). Atoms in the order of the SMILES, hydrogens last

## Fc1ccc(COCOCS)cc1

Energy above the relaxed shape: 0.39 eV

atom x y z Fx Fy Fz
F1 -2.31 2.02 -2.94 -1.65 0.84 -1.26
C2 -1.32 1.59 -2.24 2.79 -0.94 2.51
C3 -0.82 0.30 -2.45 -0.11 0.04 -0.18
C4 0.23 -0.21 -1.69 -0.31 1.42 0.17
C5 0.77 0.63 -0.69 0.85 -2.66 -0.63
C6 1.89 0.08 0.15 -0.92 -1.76 0.08
O7 1.46 -0.27 1.46 -0.30 -0.33 0.59
C8 1.10 -1.61 1.63 0.56 -0.67 -0.81
O9 -0.07 -1.97 0.91 1.37 -0.42 -0.02
C10 -1.20 -1.25 1.27 -1.19 -0.96 -1.12
S11 -1.79 -1.49 2.92 -0.06 0.25 1.14
C12 0.28 1.87 -0.46 -0.38 1.29 -0.14
C13 -0.75 2.39 -1.22 -1.25 0.18 -1.00
H14 -1.26 -0.28 -3.24 -0.16 -0.20 -0.23
H15 0.64 -1.19 -1.88 -0.14 0.10 0.09
H16 2.35 -0.84 -0.28 -0.22 0.73 -0.15
H17 2.61 0.81 0.32 1.46 1.29 0.04
H18 0.92 -1.76 2.69 0.06 0.15 0.30
H19 1.91 -2.32 1.28 -0.99 0.87 0.24
H20 -1.99 -1.69 0.59 0.52 0.70 0.65
H21 -1.08 -0.21 1.09 0.01 0.84 -0.28
H22 -1.09 -0.49 3.52 -0.27 -0.40 -0.28
H23 0.75 2.49 0.29 0.04 0.15 0.29
H24 -1.15 3.40 -1.07 0.29 -0.51 0.02

## O=C[C@@H](CF)[C@H]1CO1

Energy above the relaxed shape: 1.15 eV

atom x y z Fx Fy Fz
O1 -1.09 1.89 -0.96 -1.41 -2.93 -0.61
C2 -1.38 0.66 -0.94 2.86 4.23 1.67
C3 -0.49 -0.21 -0.15 1.56 -2.49 2.80
C4 -0.18 -1.55 -0.82 -2.70 1.73 -2.83
F5 0.34 -1.17 -2.12 0.03 -0.74 1.23
C6 0.85 0.38 0.35 -1.23 4.11 -5.00
C7 0.93 1.15 1.63 3.05 -0.98 -3.30
O8 1.52 -0.19 1.30 1.17 -1.46 3.18
H9 -2.26 0.25 -1.32 -1.46 -0.44 -1.01
H10 -0.95 -0.51 0.85 -0.30 0.35 -1.11
H11 0.48 -2.20 -0.32 0.66 -0.46 0.39
H12 -1.18 -2.02 -1.10 1.37 0.02 0.59
H13 1.46 0.79 -0.57 -0.99 -0.70 1.83
H14 1.70 1.91 1.70 -0.43 -0.15 0.16
H15 0.15 1.09 2.27 -2.17 -0.10 2.01

## C=CS[C@@H](Br)C=C

Energy above the relaxed shape: 5.13 eV

atom x y z Fx Fy Fz
C1 0.67 2.40 -1.38 12.83 -14.43 -5.46
C2 0.47 0.98 -1.24 0.69 2.58 -4.95
S3 -1.24 0.46 -1.28 1.67 -0.22 2.39
C4 -0.82 -0.93 -0.09 -2.30 -0.69 -4.77
Br5 -0.15 -2.34 -1.46 1.10 -0.36 0.06
C6 0.08 -0.73 1.03 -3.31 -2.79 0.11
C7 -0.36 -1.28 2.18 -2.88 0.81 -0.37
H8 0.18 3.06 -1.12 -9.46 11.49 4.94
H9 1.78 2.77 -1.81 -3.04 -1.20 1.22
H10 1.16 0.20 -2.02 -1.56 2.33 2.97
H11 -1.75 -1.56 -0.22 0.47 1.08 2.34
H12 1.08 -0.59 0.80 1.68 1.03 -0.06
H13 -1.58 -1.67 2.29 4.07 1.25 -0.11
H14 0.30 -0.97 2.94 0.04 -0.89 1.69